**Heats of reaction (computed, isolated molecules, 298.15 K, machine-learned potential, ±3 kJ/mol)**

reaction	ΔH (kJ/mol)	ΔG (kJ/mol)
O=C(CC1CCC1)OO + CSC -> O=C(O)CC1CCC1 + CS(C)=O	-198.8	-198.6
O=C(CC1CCC1)OO + C -> CC(=O)OO + CC1CCC1	11.7	1.3
O=C(CC1CCC1)OO + ClCl -> O=C(CC1CCC1Cl)OO + Cl	-133.9	-130.1
O=C(CC1CCC1)OO + [H][H] -> CCCCCC(=O)OO	-140.9	-112.2
O=C(CC1CCC1)OO + ClCl -> O=C(CC1(Cl)CCC1)OO + Cl	-132.9	-127.9
O=C(CC1CCC1)OO + C -> CCC1CCC1 + O=COO	46.4	38.7
O=C(CC1CCC1)OO + [H][H] -> CCC(C)CC(=O)OO	-147.8	-117.0
O=C(CC1CCC1)OO + [H][H] -> O=C(O)CC1CCC1 + O	-326.4	-337.1
N#CC1CCCC([N+](=O)[O-])O1 + O -> NC(=O)C1CCCC([N+](=O)[O-])O1	-92.4	-45.9
N#CC1CCCC([N+](=O)[O-])O1 + C -> C#N + CC1CCCC([N+](=O)[O-])O1	7.4	6.2
N#CC1CCCC([N+](=O)[O-])O1 + ClCl -> N#CC1OC([N+](=O)[O-])CCC1Cl + Cl	-106.2	-104.1
N#CC1CCCC([N+](=O)[O-])O1 + 3 [H][H] -> N#CC1CCCC(N)O1 + 2 O	-467.2	-453.0
N#CC1CCCC([N+](=O)[O-])O1 + ClCl -> N#CC1CC(Cl)CC([N+](=O)[O-])O1 + Cl	-111.3	-109.9
CCc1cc2cccc(N)c2[nH]1 + O[N+](=O)[O-] -> CCc1cc2cc([N+](=O)[O-])cc(N)c2[nH]1 + O	-140.2	-133.7
CCc1cc2cccc(N)c2[nH]1 + C -> CC + Cc1cc2cccc(N)c2[nH]1	9.5	5.8
CCc1cc2cccc(N)c2[nH]1 + ClCl -> CCc1cc2ccc(Cl)c(N)c2[nH]1 + Cl	-128.7	-126.2
CCc1cc2cccc(N)c2[nH]1 + ClCl -> CC(Cl)c1cc2cccc(N)c2[nH]1 + Cl	-129.5	-124.8
CCc1cc2cccc(N)c2[nH]1 + ClCl -> Nc1cccc2cc(CCCl)[nH]c12 + Cl	-123.3	-118.7
CCc1cc2cccc(N)c2[nH]1 + ClCl -> CCc1cc2c(Cl)ccc(N)c2[nH]1 + Cl	-126.6	-124.6
CCc1cc2cccc(N)c2[nH]1 + O[N+](=O)[O-] -> CCc1cc2c([N+](=O)[O-])ccc(N)c2[nH]1 + O	-140.2	-133.6
CC(C)(C)COC(=S)CCCO + C -> CC + CC(C)COC(=S)CCCO	22.4	16.3
CC(C)(C)COC(=S)CCCO + ClCl -> CC(C)(C)COC(=S)CCC(O)Cl + Cl	-139.3	-138.6
CC(C)(C)COC(=S)CCCO + ClCl -> CC(C)(CCl)COC(=S)CCCO + Cl	-118.7	-114.6
CC(C)(C)COC(=S)CCCO -> CC(C)(C)COC(=S)CCC=O + [H][H]	74.7	34.1
CC(C)(C)COC(=S)CCCO -> C=CCC(=S)OCC(C)(C)C + O	42.9	-8.0
CC(C)(C)COC(=S)CCCO + C -> CC(C)C + CCOC(=S)CCCO	20.1	10.9
Cc1ccnc(Br)c1 + O[N+](=O)[O-] -> Cc1cc(Br)ncc1[N+](=O)[O-] + O	-108.0	-99.2
Cc1ccnc(Br)c1 + ClCl -> Cc1cc(Br)ncc1Cl + Cl	-120.4	-115.9
Cc1ccnc(Br)c1 + O[N+](=O)[O-] -> Cc1ccnc(Br)c1[N+](=O)[O-] + O	-93.6	-87.7
Cc1ccnc(Br)c1 + ClCl -> Cc1ccnc(Br)c1Cl + Cl	-113.9	-108.8
Cc1ccnc(Br)c1 + ClCl -> ClCc1ccnc(Br)c1 + Cl	-106.2	-102.0
Cc1ccnc(Br)c1 + Cl -> Cc1ccnc(Cl)c1 + Br	2.3	2.4